# Vibrations, calculated (gas phase, harmonic)

## O=[N+]([O-])c1ccc2nc(O)[nH]c2c1, C7H5N3O3

Vibrational wavenumbers, cm⁻¹: 53, 91, 188, 190, 270, 323, 344, 370, 407, 454, 456, 496, 552, 570, 584, 700, 711, 735, 748, 775, 845, 849, 872, 898, 961, 978, 1043, 1092, 1136, 1196, 1237, 1250, 1311, 1328, 1381, 1400, 1492, 1509, 1561, 1584, 1618, 1652, 1692, 3217, 3236, 3240, 3682, 3812
Zero-point energy: 3.415 eV
Entropy at 298.15 K (vibrations below 60 cm^-1 counted as 60): 408.1 J/(mol K)
Rotational constants (GHz): 2.614, 0.445, 0.380

## O=CCN(C=O)CC(=O)O, C5H7NO4

Vibrational wavenumbers, cm⁻¹: 34, 46, 58, 129, 167, 200, 280, 300, 343, 380, 476, 505, 605, 647, 666, 731, 792, 870, 897, 975, 1018, 1030, 1075, 1171, 1216, 1254, 1324, 1328, 1385, 1411, 1425, 1435, 1459, 1466, 1475, 1761, 1794, 1822, 2935, 2992, 3026, 3076, 3081, 3136, 3773
Zero-point energy: 3.470 eV
Entropy at 298.15 K (vibrations below 60 cm^-1 counted as 60): 421.9 J/(mol K)
Rotational constants (GHz): 1.545, 1.048, 0.784

## CC(=O)OCC(=O)OC(=O)Cc1ccccc1, C12H12O5

Vibrational wavenumbers, cm⁻¹: 9, 19, 29, 42, 64, 74, 93, 98, 126, 168, 242, 262, 301, 322, 349, 383, 410, 458, 484, 529, 564, 599, 603, 628, 654, 662, 709, 754, 770, 839, 857, 858, 877, 919, 939, 972, 988, 1006, 1012, 1019, 1051, 1055, 1073, 1077, 1104, 1126, 1173, 1202, 1207, 1218, 1236, 1277, 1307, 1331, 1357, 1377, 1408, 1423, 1470, 1471, 1482, 1488, 1491, 1535, 1636, 1655, 1806, 1825, 1872, 3051, 3068, 3092, 3141, 3146, 3152, 3179, 3184, 3185, 3192, 3200, 3209
Zero-point energy: 6.089 eV
Entropy at 298.15 K (vibrations below 60 cm^-1 counted as 60): 548.8 J/(mol K)
Rotational constants (GHz): 0.917, 0.242, 0.207

## C=C/C=C(/C(=O)c1ccncc1)C(F)F, C11H9F2NO

Vibrational wavenumbers, cm⁻¹: 34, 50, 56, 80, 108, 141, 164, 207, 224, 268, 271, 331, 370, 386, 435, 486, 525, 572, 618, 673, 679, 690, 739, 775, 850, 873, 897, 916, 951, 967, 989, 1006, 1008, 1009, 1022, 1088, 1089, 1103, 1117, 1151, 1229, 1240, 1254, 1305, 1333, 1353, 1360, 1396, 1439, 1451, 1464, 1526, 1602, 1636, 1642, 1683, 1705, 3150, 3152, 3164, 3178, 3182, 3204, 3213, 3213, 3250
Zero-point energy: 4.850 eV
Entropy at 298.15 K (vibrations below 60 cm^-1 counted as 60): 490.0 J/(mol K)
Rotational constants (GHz): 1.013, 0.361, 0.298

## N#Cc1ccc(CC(=O)OP(=O)(O)O)cc1, C9H8NO5P

Vibrational wavenumbers, cm⁻¹: 18, 21, 25, 69, 81, 122, 141, 182, 211, 242, 298, 336, 344, 371, 406, 407, 421, 452, 482, 483, 547, 556, 587, 609, 655, 696, 726, 773, 796, 838, 855, 880, 903, 951, 971, 975, 980, 992, 1042, 1061, 1118, 1127, 1160, 1201, 1218, 1228, 1286, 1319, 1331, 1351, 1394, 1445, 1481, 1548, 1615, 1660, 1784, 2283, 3082, 3150, 3187, 3192, 3212, 3213, 3635, 3846
Zero-point energy: 4.561 eV
Entropy at 298.15 K (vibrations below 60 cm^-1 counted as 60): 518.4 J/(mol K)
Rotational constants (GHz): 0.961, 0.246, 0.223

## C=CCC(=O)Nc1cccc(N(C)C)c1, C12H16N2O

Vibrational wavenumbers, cm⁻¹: 23, 48, 68, 72, 81, 110, 126, 170, 181, 210, 255, 281, 292, 363, 368, 396, 420, 461, 498, 523, 551, 592, 616, 624, 656, 699, 714, 772, 776, 852, 889, 909, 925, 950, 958, 972, 989, 1001, 1028, 1030, 1087, 1123, 1127, 1134, 1155, 1186, 1195, 1226, 1262, 1274, 1284, 1304, 1329, 1340, 1362, 1386, 1450, 1454, 1475, 1478, 1494, 1497, 1507, 1518, 1530, 1539, 1583, 1638, 1663, 1689, 1749, 2984, 2992, 3052, 3086, 3094, 3116, 3135, 3141, 3144, 3156, 3174, 3194, 3229, 3237, 3283, 3601
Zero-point energy: 7.136 eV
Entropy at 298.15 K (vibrations below 60 cm^-1 counted as 60): 521.3 J/(mol K)
Rotational constants (GHz): 1.276, 0.301, 0.247